# Computed isomers (isolated molecules, 298.15 K)

## C4H8N2O2S (±0.8 kJ/mol)

| isomer | relative enthalpy (kJ/mol) |
| --- | --- |
| NN[C@@H]1SCO[C@H]1C=O | 0 |
| NN[C@@H]1SCO[C@@H]1C=O | 0 |

## C8H9F3O3 (±3 kJ/mol)

| isomer | relative enthalpy (kJ/mol) |
| --- | --- |
| CC(=O)C/C=C\C(=O)OCC(F)(F)F | 0 |
| CC(=O)C/C=C\C(=O)COC(F)(F)F | 47 |
| C=C(C)COC(=O)/C=C/OC(F)(F)F | 57 |
| O=C(/C=C\C1CC1)OCOC(F)(F)F | 83 |
| C=CO[C@@H](/C=C/C(=O)OC)C(F)(F)F | 103 |
| C=CO[C@@H](/C=C\OC(F)(F)F)[C@H]1CO1 | 254 |

## C11H12N2O (±1 kJ/mol)

| isomer | relative enthalpy (kJ/mol) |
| --- | --- |
| CN(/C=C/c1ccc(C#N)cc1)CO | 0 |
| CN(/C=C\c1ccc(C#N)cc1)CO | 16 |

## C9H15F3O2Si (±1 kJ/mol)

| isomer | relative enthalpy (kJ/mol) |
| --- | --- |
| C=C(CO/C=C\OC(F)(F)F)[Si](C)(C)C | 0 |
| C=C(CO/C=C/OC(F)(F)F)[Si](C)(C)C | 0 |

## C2H2FN3 (±1.2 kJ/mol)

| isomer | relative enthalpy (kJ/mol) |
| --- | --- |
| Fc1nnc[nH]1 | 0 |
| Fc1cn[nH]n1 | 33 |

## C9H9F3N2 (±1 kJ/mol)

| isomer | relative enthalpy (kJ/mol) |
| --- | --- |
| N/C=N/Cc1ccc(C(F)(F)F)cc1 | 0 |
| N/C=N\Cc1ccc(C(F)(F)F)cc1 | 6 |

## C12H21F2NO3S2 (±4 kJ/mol)

| isomer | relative enthalpy (kJ/mol) |
| --- | --- |
| CCNS(=O)(=O)[C@@H]1CCCSC[C@]1(C(=O)CC)C(F)F | 0 |
| CN([C@H]1[C@@H](OCF)CSC[C@@H]1S(C)(=O)=O)C1(F)CCC1 | 113 |

## C10H14O (±0.9 kJ/mol)

| isomer | relative enthalpy (kJ/mol) |
| --- | --- |
| C=CC/C=C/[C@@H]1C[C@@H]1[C@@H]1CO1 | 0 |
| C=CC/C=C/[C@@H]1C[C@H]1[C@@H]1CO1 | 3 |
| C=CC/C=C/[C@@H]1C[C@@H]1[C@H]1CO1 | 5 |
| C=CC/C=C\[C@@H]1C[C@@H]1[C@H]1CO1 | 9 |